Calculated isomers (isolated molecules, 298.15 K, ±1 kJ/mol)

C7H8F4O2:

isomer	relative enthalpy (kJ/mol)
C=C(CF)CO/C=C/OC(F)(F)F	1
C=C(CF)CO/C=C\OC(F)(F)F	0

C9H9NO3:

isomer	relative enthalpy (kJ/mol)
C#C[C@]1([C@H](O)c2cnoc2)CCO1	4
C#C[C@]1([C@@H](O)c2cnoc2)CCO1	0

C8H10FNO:

isomer	relative enthalpy (kJ/mol)
C=CO[C@H](/C=C/CC#N)CF	0
C=CO[C@H](/C=C\CC#N)CF	9

C7H13NS:

isomer	relative enthalpy (kJ/mol)
C=CC/C(CSC)=N\C	7
C/N=C(\S)CC1CCC1	0
C/N=C(\CC1CC1)SC	21